## Geometry (computed, gas phase, Å, at the energy minimum)

24
C9H11N3O
H 4.235 0.723 0.250
H -0.971 -0.486 -2.969
H -2.973 -1.357 -0.052
C 1.964 -0.411 -0.468
N 4.096 0.565 1.229
C -0.602 0.182 0.253
N 0.988 -0.700 -1.327
C -1.328 -0.756 -1.977
C 2.833 0.497 1.743
N -2.568 -0.054 -1.688
H -2.220 0.207 1.646
H -4.004 0.075 -0.183
H -2.226 1.540 0.496
H -3.286 -0.357 -2.330
H -1.442 -1.851 -1.955
O 2.607 0.654 2.928
C -2.986 -0.288 -0.312
H 4.809 0.886 1.860
C 1.744 0.185 0.771
C 0.432 0.468 1.132
C -2.039 0.470 0.603
H 2.961 -0.700 -0.778
C -0.265 -0.395 -0.976
H 0.241 0.902 2.105

Structure: NC(=O)c1cnc2c(c1)CCNC2

33
C13H9N5O4S2
H 5.242 0.117 -2.327
C 3.386 1.013 -0.720
O -2.234 -2.813 1.128
S 0.854 -1.592 1.955
C -2.366 -1.613 1.072
O -1.712 -0.736 1.848
C 1.193 1.694 -0.165
H -4.444 -2.655 -0.300
H 3.448 -0.846 -1.825
N -0.651 0.398 -0.824
C -1.187 1.379 -0.169
N 5.636 0.538 -1.508
H 0.470 -2.659 1.244
N -4.314 -1.664 -0.412
H -0.588 -0.572 3.508
N 1.513 -0.341 -1.439
C -0.740 -1.312 2.730
H 2.991 2.777 0.422
C -3.497 0.350 -0.243
C 4.861 1.254 -0.647
C -3.307 -0.948 0.175
C 2.558 1.932 -0.094
C -2.656 1.537 0.043
H -1.133 -2.235 3.142
H -5.914 -1.101 -1.707
C -5.054 -0.795 -1.138
C 0.718 0.551 -0.842
C 2.813 -0.098 -1.366
N -4.595 0.435 -1.057
S -0.125 2.593 0.485
O -3.106 2.601 0.402
O 5.333 2.033 0.158
H 6.610 0.782 -1.531

Structure: NC(=O)c1cnc2nc(C(=O)c3nc[nH]c3C(=O)OCS)sc2c1

23
C8H7N7O
N 1.258 -1.571 -1.845
H 2.428 -2.450 -0.470
N 0.083 -0.316 0.585
C 0.369 -0.546 -2.181
H -1.924 0.461 -0.177
C -1.559 1.040 1.754
N -1.412 0.571 -2.885
C -0.231 0.337 1.696
H -3.175 1.410 0.585
N -2.278 0.963 0.618
N 1.814 -0.221 2.780
H 3.072 -1.399 1.644
C -0.946 -0.657 -2.657
O -1.910 1.627 2.762
C 2.120 -0.884 1.662
N -0.390 1.346 -2.572
H -0.424 2.341 -2.697
C 1.274 -0.921 0.556
N 0.713 0.738 -2.152
C 1.679 -1.682 -0.648
H 0.350 0.947 3.674
C 0.636 0.395 2.791
H -1.550 -1.530 -2.821

Structure: NC(=O)c1cncc(/C=N\c2cn[nH]n2)n1

14
C5H4ClN3O
N 2.434 0.355 0.711
N -1.815 -0.734 -1.168
N -0.246 0.559 0.747
H 1.907 0.873 1.391
C -0.481 -0.823 -1.181
C -1.559 0.638 0.749
O 2.341 -0.955 -1.145
H 3.435 0.320 0.745
C -2.356 -0.003 -0.202
H -3.433 0.086 -0.169
H -0.013 -1.411 -1.956
Cl -2.308 1.579 1.984
C 1.795 -0.304 -0.275
C 0.297 -0.180 -0.229

Structure: NC(=O)c1cncc(Cl)n1

18
C8H6N2OS
C 0.616 -0.103 -0.344
H -2.860 -0.428 1.394
S 3.210 0.019 -0.455
C 1.722 0.504 0.274
N 0.347 1.684 1.816
C -1.883 -0.399 -0.422
C -0.718 1.098 1.235
H 2.396 1.854 1.824
C -0.657 0.203 0.179
H 2.921 -1.542 -2.305
H -1.678 1.398 1.636
N -2.969 -0.475 0.399
O -1.920 -0.775 -1.579
H 0.318 -1.509 -2.035
C 1.012 -0.963 -1.419
C 1.547 1.383 1.344
C 2.362 -0.982 -1.573
H -3.767 -0.963 0.033

Structure: NC(=O)c1cncc2sccc12